# Bond lengths and angles, computed (gas phase, atoms numbered as in the SMILES, hydrogens last)

## CCO[C@@H]1CCN[C@@H](P(C)C)S1

bond: length (Å)
C1-C2: 1.508
C2-O3: 1.419
O3-C4: 1.403
C4-C5: 1.518
C5-C6: 1.521
C6-N7: 1.462
N7-C8: 1.454
C8-P9: 1.854
P9-C10: 1.834
P9-C11: 1.833
C8-S12: 1.814
S12-C4: 1.828
C1-H13: 1.088
C1-H14: 1.089
C1-H15: 1.088
C2-H16: 1.096
C2-H17: 1.093
C4-H18: 1.096
C5-H19: 1.089
C5-H20: 1.091
C6-H21: 1.089
C6-H22: 1.098
N7-H23: 1.014
C8-H24: 1.101
C10-H25: 1.089
C10-H26: 1.090
C10-H27: 1.090
C11-H28: 1.090
C11-H29: 1.089
C11-H30: 1.089

angle: value (degrees)
C1-C2-O3: 108.0
C2-O3-C4: 113.8
O3-C4-C5: 107.8
O3-C4-S12: 113.3
C5-C4-S12: 110.5
C4-C5-C6: 112.6
C5-C6-N7: 110.9
C6-N7-C8: 112.4
N7-C8-P9: 108.4
N7-C8-S12: 110.2
P9-C8-S12: 113.7
C8-P9-C10: 100.3
C8-P9-C11: 101.8
C10-P9-C11: 100.7

## CCO[C@@H]1CCN[C@H](P(C)C)S1

bond: length (Å)
C1-C2: 1.508
C2-O3: 1.422
O3-C4: 1.394
C4-C5: 1.511
C5-C6: 1.528
C6-N7: 1.458
N7-C8: 1.441
C8-P9: 1.857
P9-C10: 1.835
P9-C11: 1.835
C8-S12: 1.838
S12-C4: 1.840
C1-H13: 1.089
C1-H14: 1.088
C1-H15: 1.088
C2-H16: 1.093
C2-H17: 1.096
C4-H18: 1.099
C5-H19: 1.093
C5-H20: 1.091
C6-H21: 1.089
C6-H22: 1.093
N7-H23: 1.014
C8-H24: 1.095
C10-H25: 1.088
C10-H26: 1.090
C10-H27: 1.091
C11-H28: 1.091
C11-H29: 1.090
C11-H30: 1.088

angle: value (degrees)
C1-C2-O3: 107.8
C2-O3-C4: 113.9
O3-C4-C5: 108.6
O3-C4-S12: 110.2
C5-C4-S12: 110.5
C4-C5-C6: 112.3
C5-C6-N7: 115.1
C6-N7-C8: 113.5
N7-C8-P9: 108.4
N7-C8-S12: 114.2
P9-C8-S12: 108.9
C8-P9-C10: 99.9
C8-P9-C11: 97.7
C10-P9-C11: 99.3